# Computed conformers (isolated molecules, atoms numbered as in the SMILES, hydrogens last, ±0.1 kcal/mol)

## C=C/C=C(\SC)C(=O)C(=O)O

conformer: shape | energy above the lowest (kcal/mol)
1: C1-C2-C3-C4 -176°; C3-C4-S5-C6 -133°; C3-C4-C7-O8 -165°; C4-C7-C9-O10 6°; C7-C9-O11-H19 -1°; hydrogen bond O11-H···O8 1.91 Å | 0.00
2: C1-C2-C3-C4 -175°; C3-C4-S5-C6 79°; C3-C4-C7-O8 39°; C4-C7-C9-O10 16°; C7-C9-O11-H19 -3°; hydrogen bond O11-H···O8 2.01 Å | 2.52
3: C1-C2-C3-C4 177°; C3-C4-S5-C6 132°; C3-C4-C7-O8 168°; C4-C7-C9-O10 -58°; C7-C9-O11-H19 176° | 2.64
4: C1-C2-C3-C4 180°; C3-C4-S5-C6 -101°; C3-C4-C7-O8 4°; C4-C7-C9-O10 -82°; C7-C9-O11-H19 178° | 2.69
5: C1-C2-C3-C4 -175°; C3-C4-S5-C6 -132°; C3-C4-C7-O8 -170°; C4-C7-C9-O10 -69°; C7-C9-O11-H19 176° | 2.73

19
C=C/C=C(\SC)C(=O)C(=O)O conformer 1, 0.00 kcal/mol
C -3.4367 -0.4905 -0.7173
C -2.2907 -0.6806 -0.0462
C -1.0426 -0.1482 -0.5400
C 0.1778 -0.3406 0.0251
S 0.3897 -1.4348 1.3909
C 1.3790 -0.4308 2.5190
C 1.3927 0.2092 -0.5910
O 2.5154 -0.1570 -0.2829
C 1.3392 1.3279 -1.6695
O 0.3576 1.9108 -2.0356
O 2.5549 1.5884 -2.1387
H -3.4512 0.0536 -1.6522
H -4.3756 -0.8729 -0.3458
H -2.2811 -1.2286 0.8858
H -1.0908 0.4494 -1.4395
H 0.8730 0.5052 2.7400
H 2.3686 -0.2513 2.1131
H 1.4592 -1.0159 3.4321
H 3.1616 1.0067 -1.6473

19
C=C/C=C(\SC)C(=O)C(=O)O conformer 2, 2.52 kcal/mol
C -0.4517 -3.4111 0.0708
C -0.7797 -2.1118 0.0517
C 0.0724 -1.1189 -0.5630
C -0.1388 0.2146 -0.5461
S -1.5589 0.9844 0.1695
C -1.1307 0.9599 1.9255
C 0.8280 1.0735 -1.2656
O 1.3250 0.7764 -2.3353
C 1.2909 2.3966 -0.6253
O 1.1374 2.6703 0.5304
O 1.9563 3.1659 -1.4842
H 0.4732 -3.7598 -0.3693
H -1.0983 -4.1478 0.5230
H -1.7080 -1.7688 0.4894
H 0.9667 -1.4759 -1.0643
H -1.9873 1.3808 2.4475
H -0.9687 -0.0617 2.2606
H -0.2515 1.5718 2.0962
H 2.0237 2.6617 -2.3113

19
C=C/C=C(\SC)C(=O)C(=O)O conformer 3, 2.64 kcal/mol
C 0.9277 1.6172 -2.8710
C 0.5033 1.5715 -1.6004
C 0.4808 0.3345 -0.8533
C 0.1285 0.1947 0.4475
S -0.2390 1.5751 1.4706
C -1.7880 1.0468 2.2360
C 0.2101 -1.1365 1.0853
O 0.1169 -1.3312 2.2766
C 0.3588 -2.3593 0.1768
O -0.4291 -2.6547 -0.6815
O 1.4343 -3.0838 0.5017
H 1.2792 0.7264 -3.3750
H 0.9331 2.5414 -3.4290
H 0.1575 2.4665 -1.1015
H 0.7818 -0.5528 -1.3991
H -1.6243 0.1928 2.8837
H -2.1261 1.8965 2.8239
H -2.5288 0.8221 1.4736
H 1.4233 -3.8670 -0.0649

19
C=C/C=C(\SC)C(=O)C(=O)O conformer 4, 2.69 kcal/mol
C -2.1470 2.8690 0.8061
C -1.2992 1.8384 0.9356
C -1.1327 0.8626 -0.1156
C -0.3073 -0.2069 -0.0899
S 0.6680 -0.6601 1.3095
C 2.2818 -0.0188 0.7973
C -0.3062 -1.1066 -1.2734
O -0.9413 -0.9099 -2.2848
C 0.5955 -2.3373 -1.2129
O 1.7701 -2.2997 -1.4660
O -0.0904 -3.4472 -0.9302
H -2.7365 2.9960 -0.0921
H -2.2674 3.6005 1.5910
H -0.7154 1.7112 1.8373
H -1.7230 0.9925 -1.0178
H 2.2331 1.0599 0.6744
H 2.9722 -0.2627 1.6015
H 2.6059 -0.5006 -0.1208
H 0.5398 -4.1803 -0.9492

## C=C(C)[C@@H]1CC[C@@H]([SiH3])CC1

1: C1-C2-C4-C5 -118°; C2 on C4 equatorial; Si8 on C7 equatorial | 0.00
2: C1-C2-C4-C5 -110° | 6.33
3: C1-C2-C4-C5 20° | 6.71
4: C1-C2-C4-C5 -107° | 7.10
5: C1-C2-C4-C5 15° | 7.70

## CC(C)c1cccc(Cc2ccccc2)c1

1: C1-C2-C4-C5 116°; C7-C8-C9-C10 -120°; C8-C9-C10-C11 -120° | 0.00
2: C1-C2-C4-C5 -63°; C7-C8-C9-C10 -127°; C8-C9-C10-C11 -126° | 0.07
3: C1-C2-C4-C5 111°; C7-C8-C9-C10 -112°; C8-C9-C10-C11 -142° | 0.10
4: C1-C2-C4-C5 116°; C7-C8-C9-C10 56°; C8-C9-C10-C11 67° | 0.19
5: C1-C2-C4-C5 -63°; C7-C8-C9-C10 54°; C8-C9-C10-C11 -122° | 0.24

## COc1ccc(C(=N)CNC(C)=O)cc1

1: C1-O2-C3-C4 180°; C5-C6-C7-N8 23°; C6-C7-C9-N10 177°; C7-C9-N10-C11 176°; C9-N10-C11-C12 -179° | 0.00
2: C1-O2-C3-C4 -179°; C5-C6-C7-N8 -20°; C6-C7-C9-N10 -177°; C7-C9-N10-C11 -171°; C9-N10-C11-C12 176° | 0.02
3: C1-O2-C3-C4 180°; C5-C6-C7-N8 -157°; C6-C7-C9-N10 176°; C7-C9-N10-C11 174°; C9-N10-C11-C12 -178° | 0.20
4: C1-O2-C3-C4 -179°; C5-C6-C7-N8 -25°; C6-C7-C9-N10 -57°; C7-C9-N10-C11 118°; C9-N10-C11-C12 -180° | 1.22

## CN(C)c1cnc(Cn2ccnn2)[nH]1

1: C1-N2-C4-C5 129°; N6-C7-C8-N9 133°; C7-C8-N9-C10 -108° | 0.00
2: C1-N2-C4-C5 2°; N6-C7-C8-N9 130°; C7-C8-N9-C10 -102° | 0.04

## C[C@H](CC(C)(C)C)C(=O)N=[N+]=[N-]

1: C1-C2-C3-C4 160°; C2-C3-C4-C5 55°; C1-C2-C8-O9 83°; C2-C8-N10-N11 177° | 0.00
2: C1-C2-C3-C4 167°; C2-C3-C4-C5 -178°; C1-C2-C8-O9 -108°; C2-C8-N10-N11 -179° | 0.52
3: C1-C2-C3-C4 101°; C2-C3-C4-C5 -55°; C1-C2-C8-O9 19°; C2-C8-N10-N11 -177° | 1.53
4: C1-C2-C3-C4 100°; C2-C3-C4-C5 -55°; C1-C2-C8-O9 -121°; C2-C8-N10-N11 179° | 2.33